Reaction enthalpies from bond strengths, computed (isolated molecules, 298.15 K, bond dissociation enthalpies in kcal/mol, ±0.6 kcal/mol):

CCOC(=O)c1cccc(N(C)C)c1 + hydrogen chloride (Cl) -> CC(Cl)OC(=O)c1cccc(N(C)C)c1 + hydrogen ([H][H]); broken C-H in CCOC(=O)c1cccc(N(C)C)c1 97.4, Cl-H in hydrogen chloride (Cl) 103.0; formed C-Cl in CC(Cl)OC(=O)c1cccc(N(C)C)c1 82.8, H-H in hydrogen ([H][H]) 104.1; ΔH 200.4 - 186.9 = 13.5 kcal/mol